**Calculated bonds broken and formed (isolated molecules, 298.15 K, bond dissociation enthalpies in kJ/mol, ±1.9 kJ/mol)**

CC(C)(C)C#[N+][O-] + C (methane) -> CC#[N+][O-] + CC(C)C (isobutane); broken C-C in CC(C)(C)C#[N+][O-] 392.9, C-H in C (methane) 438.0; formed C-C in CC#[N+][O-] 407.5, C-H in CC(C)C (isobutane) 404.9; ΔH 830.9 - 812.4 = 18.5 kJ/mol